Heats of reaction (computed, isolated molecules, 298.15 K, ±0.7 kcal/mol)

| reaction | ΔH (kcal/mol) |
| --- | --- |
| O=C(O)C1=CCCS1(=O)=O + Br (hydrogen bromide) -> O=C(O)C1C(Br)CCS1(=O)=O | -15.5 |
| O=C(O)C1=CCCS1(=O)=O + Br (hydrogen bromide) -> O=C(O)C1(Br)CCCS1(=O)=O | -10.5 |
| Oc1ccno1 + O[N+](=O)[O-] (nitric acid) -> O=[N+]([O-])c1cc(O)on1 + O (water) | -21.6 |
| Oc1ccno1 + ClCl (chlorine) -> Oc1cc(Cl)no1 + Cl (hydrogen chloride) | -26.6 |
| c1ncc2n[nH]cc2n1 + O[N+](=O)[O-] (nitric acid) -> O=[N+]([O-])c1ncc2n[nH]cc2n1 + O (water) | -24.7 |
| c1ncc2n[nH]cc2n1 + ClCl (chlorine) -> Clc1ncnc2c[nH]nc12 + Cl (hydrogen chloride) | -30.8 |
| COc1cc(C(F)(F)F)no1 + C (methane) -> COc1cc(C)no1 + FC(F)F (fluoroform) | -1.7 |
| COc1cc(C(F)(F)F)no1 + ClCl (chlorine) -> FC(F)(F)c1cc(OCCl)on1 + Cl (hydrogen chloride) | -27.6 |
| COC(O)(CO)COC(F)(F)F -> COC(=CO)COC(F)(F)F + O (water) | 16.0 |
| COC(O)(CO)COC(F)(F)F + ClCl (chlorine) -> COC(O)(COC(F)(F)F)C(O)Cl + Cl (hydrogen chloride) | -30.8 |